Electron affinities of radicals (computed, isolated molecules, 298.15 K, ±0.5 kcal/mol):

| radical | anion | electron affinity (kcal/mol) |
| --- | --- | --- |
| O=CN1C=C[N]C=C1 | O=CN1C=C[N-]C=C1 | 30.7 |
| O=C1[CH]C(C(F)(F)F)CCN1Br | O=C1[CH-]C(C(F)(F)F)CCN1Br | 53.7 |
| O=CC1=N[N]CC1 | O=CC1=N[N-]CC1 | 54.7 |
| CC[CH]C(=O)Nc1ccccc1 | CC[CH-]C(=O)Nc1ccccc1 | 41.0 |
| CCCC(=O)[N]c1ccccc1 | CCCC(=O)[N-]c1ccccc1 | 62.1 |
| CCCS[CH]C(C)=O | CCCS[CH-]C(C)=O | 42.3 |
| [CH2]C(=O)CSCCC | [CH2-]C(=O)CSCCC | 47.9 |